Calculated geometry of O=S(=O)([C@H]1CCCN1)[C@]12CCCC[C@H]1CCC2, C13H23NO2S (gas phase, Å, at the energy minimum):

Rotational constants (GHz): 0.806, 0.327, 0.298

40
O=S(=O)([C@H]1CCCN1)[C@]12CCCC[C@H]1CCC2
C -1.6620 -1.4883 0.4106
C -2.5354 0.1583 1.9416
H -0.8515 -2.9502 -0.9345
N 1.0563 2.3403 -0.3179
H 0.5118 -4.1994 0.6371
H -2.6118 0.4479 2.9879
H 0.8409 1.4035 -3.2945
H 2.0722 -2.4043 1.4093
O 0.1279 -1.0166 -1.9835
H 0.1115 2.6765 -0.4855
C 0.6505 -0.8075 1.2416
H 1.0134 3.6832 -2.7953
S -0.2245 0.1462 -1.2129
C 1.9819 3.3193 -0.9056
C 1.2482 1.1560 -1.1498
C -1.3104 0.7977 1.2501
H -0.6130 1.2411 1.9583
C -0.6055 -0.3507 0.4848
H 1.7317 4.3217 -0.5665
H -3.4469 0.4898 1.4451
C 0.1271 -3.2280 0.9496
C 1.8721 3.1273 -2.4203
H -1.9001 -3.6116 0.3100
H -0.1369 -3.3214 2.0071
H 2.9904 3.0852 -0.5598
C 1.6340 1.6154 -2.5809
H -3.3241 -1.8827 1.7614
H -1.6338 1.5814 0.5714
H 2.0320 0.5273 -0.7277
H 0.3542 -0.8858 2.2918
H 2.5267 1.0889 -2.9099
C -1.1078 -2.8835 0.1215
H 1.5311 -2.1142 -0.2403
H 1.4009 -0.0165 1.2101
C -2.3741 -1.3494 1.7569
O -1.2932 0.9902 -1.6854
H -2.3825 -1.2234 -0.3703
C 1.2020 -2.1574 0.7992
H 2.7553 3.4678 -2.9571
H -1.7586 -1.7738 2.5522